Conformers, calculated (gas phase, atoms numbered as in the SMILES, hydrogens last, machine-learned potential, ±0.1 kcal/mol)

**CC(=O)Nc1ccc(OC(C)=O)c(N)c1**

conformer: shape | energy above the lowest (kcal/mol)
1: C1-C2-N4-C5 -177°; C2-N4-C5-C6 175°; C7-C8-O9-C10 68°; C8-O9-C10-C11 178°; C8-C13-N14-H25 -158° | 0.00
2: C1-C2-N4-C5 176°; C2-N4-C5-C6 5°; C7-C8-O9-C10 122°; C8-O9-C10-C11 -175°; C8-C13-N14-H25 175°; hydrogen bond N14-H···O12 2.09 Å | 0.30
3: C1-C2-N4-C5 -175°; C2-N4-C5-C6 0°; C7-C8-O9-C10 77°; C8-O9-C10-C11 179°; C8-C13-N14-H25 -27° | 1.13
4: C1-C2-N4-C5 -177°; C2-N4-C5-C6 178°; C7-C8-O9-C10 -97°; C8-O9-C10-C11 3°; C8-C13-N14-H25 30° | 1.56
5: C1-C2-N4-C5 179°; C2-N4-C5-C6 0°; C7-C8-O9-C10 96°; C8-O9-C10-C11 -3°; C8-C13-N14-H25 -30° | 2.58

**CC(=O)Oc1cc(C#N)ccc1O**

1: C1-C2-O4-C5 -172°; C2-O4-C5-C6 132°; C11-C12-O13-H20 -144°; hydrogen bond O13-H···O3 1.79 Å | 0.00
2: C1-C2-O4-C5 -179°; C2-O4-C5-C6 56°; C11-C12-O13-H20 177° | 0.96
3: C1-C2-O4-C5 -175°; C2-O4-C5-C6 -111°; C11-C12-O13-H20 4° | 2.41
4: C1-C2-O4-C5 2°; C2-O4-C5-C6 83°; C11-C12-O13-H20 171° | 4.50
5: C1-C2-O4-C5 9°; C2-O4-C5-C6 -110°; C11-C12-O13-H20 -4° | 7.12

**CC(=O)Oc1cc(C(C)(C)C)ccc1N(C)C**

1: C1-C2-O4-C5 170°; C2-O4-C5-C6 103°; C6-C7-C8-C9 179°; C13-C14-N15-C16 113° | 0.00
2: C1-C2-O4-C5 168°; C2-O4-C5-C6 117°; C6-C7-C8-C9 60°; C13-C14-N15-C16 66° | 1.07
3: C1-C2-O4-C5 177°; C2-O4-C5-C6 -65°; C6-C7-C8-C9 119°; C13-C14-N15-C16 114° | 1.42
4: C1-C2-O4-C5 15°; C2-O4-C5-C6 -111°; C6-C7-C8-C9 122°; C13-C14-N15-C16 12° | 1.78

**CC(=O)Oc1cc(C(N)=O)ccc1N(C)C**

1: C1-C2-O4-C5 -174°; C2-O4-C5-C6 -103°; C6-C7-C8-N9 162°; C7-C8-N9-H21 -172°; C12-C13-N14-C15 -116° | 0.00
2: C1-C2-O4-C5 -171°; C2-O4-C5-C6 -98°; C6-C7-C8-N9 18°; C7-C8-N9-H21 171°; C12-C13-N14-C15 15° | 0.12
3: C1-C2-O4-C5 -16°; C2-O4-C5-C6 110°; C6-C7-C8-N9 18°; C7-C8-N9-H21 22°; C12-C13-N14-C15 -10° | 1.91

**CC(=O)Oc1ccc(-c2ccccc2)c(S)c1**

1: C1-C2-O4-C5 179°; C2-O4-C5-C6 -60°; C7-C8-C9-C10 -60°; C8-C15-S16-H28 -9° | 0.00
2: C1-C2-O4-C5 -179°; C2-O4-C5-C6 -59°; C7-C8-C9-C10 123°; C8-C15-S16-H28 -172° | 0.30
3: C1-C2-O4-C5 0°; C2-O4-C5-C6 95°; C7-C8-C9-C10 60°; C8-C15-S16-H28 6° | 3.74

**CC(=O)Oc1ccc(C(C)C)cc1CO**

1: C1-C2-O4-C5 -178°; C2-O4-C5-C6 113°; C7-C8-C9-C10 117°; C12-C13-C14-O15 -76°; C13-C14-O15-H31 -58°; hydrogen bond O15-H···O3 2.05 Å | 0.00
2: C1-C2-O4-C5 178°; C2-O4-C5-C6 -113°; C7-C8-C9-C10 65°; C12-C13-C14-O15 76°; C13-C14-O15-H31 58°; hydrogen bond O15-H···O3 2.05 Å | 0.01
3: C1-C2-O4-C5 171°; C2-O4-C5-C6 91°; C7-C8-C9-C10 117°; C12-C13-C14-O15 -121°; C13-C14-O15-H31 41° | 1.10
4: C1-C2-O4-C5 179°; C2-O4-C5-C6 -110°; C7-C8-C9-C10 121°; C12-C13-C14-O15 -20°; C13-C14-O15-H31 169° | 2.96
5: C1-C2-O4-C5 -172°; C2-O4-C5-C6 -76°; C7-C8-C9-C10 -62°; C12-C13-C14-O15 113°; C13-C14-O15-H31 180° | 3.94